# Calculated vibrations (gas phase, harmonic)

## C#C/C=C/C=C/c1ccc(F)cc1, C12H9F

Frequencies (harmonic, cm-1): 27, 52, 58, 125, 146, 207, 243, 269, 287, 389, 408, 420, 460, 486, 506, 527, 606, 612, 647, 656, 722, 793, 815, 825, 851, 869, 889, 947, 960, 974, 1010, 1024, 1032, 1114, 1172, 1179, 1230, 1244, 1273, 1309, 1320, 1326, 1337, 1364, 1447, 1550, 1629, 1643, 1656, 1676, 2152, 3143, 3158, 3162, 3170, 3183, 3196, 3217, 3218, 3462
Zero-point energy: 438.9 kJ/mol
Entropy at 298.15 K (vibrations below 60 cm^-1 counted as 60): 454.2 J/(mol K)
Rotational constants (GHz): 4.468, 0.231, 0.219

## C#C/C=C\C=C\c1ccc(F)cc1, C12H9F

Frequencies (harmonic, cm-1): 21, 56, 72, 138, 140, 192, 284, 288, 293, 387, 401, 420, 457, 499, 552, 554, 615, 644, 655, 695, 722, 766, 801, 826, 842, 872, 885, 940, 955, 965, 976, 1009, 1032, 1113, 1138, 1178, 1219, 1246, 1271, 1292, 1325, 1326, 1347, 1427, 1452, 1550, 1617, 1637, 1655, 1676, 2150, 3141, 3166, 3175, 3182, 3192, 3197, 3216, 3217, 3461
Zero-point energy: 439.8 kJ/mol
Entropy at 298.15 K (vibrations below 60 cm^-1 counted as 60): 451.3 J/(mol K)
Rotational constants (GHz): 2.256, 0.296, 0.262

## C#C/C=C\C=C/c1ccncc1, C11H9N

Frequencies (harmonic, cm-1): 35, 49, 98, 117, 193, 231, 282, 313, 386, 397, 470, 493, 589, 625, 632, 657, 676, 730, 764, 774, 803, 810, 865, 891, 935, 981, 986, 1005, 1007, 1014, 1090, 1092, 1110, 1210, 1225, 1243, 1256, 1289, 1360, 1388, 1440, 1468, 1529, 1589, 1613, 1646, 1673, 2152, 3157, 3173, 3174, 3177, 3182, 3194, 3200, 3207, 3460
Zero-point energy: 431.3 kJ/mol
Entropy at 298.15 K (vibrations below 60 cm^-1 counted as 60): 428.3 J/(mol K)
Rotational constants (GHz): 3.236, 0.393, 0.361

## C#C/C=C\C=C\c1ccncc1, C11H9N

Frequencies (harmonic, cm-1): 21, 61, 88, 143, 148, 234, 298, 311, 319, 383, 454, 489, 564, 604, 621, 657, 676, 702, 744, 770, 821, 870, 873, 893, 940, 965, 979, 1003, 1008, 1011, 1090, 1108, 1138, 1215, 1239, 1253, 1265, 1304, 1335, 1366, 1430, 1448, 1530, 1596, 1621, 1645, 1676, 2150, 3146, 3167, 3172, 3174, 3177, 3191, 3192, 3203, 3460
Zero-point energy: 430.3 kJ/mol
Entropy at 298.15 K (vibrations below 60 cm^-1 counted as 60): 432.3 J/(mol K)
Rotational constants (GHz): 2.552, 0.390, 0.338